# Geometry and vibrations, calculated (gas phase, Å, at the energy minimum)

## O=C(O)C(=O)c1ccc2cc[nH]c2c1Cl, C10H6ClNO3

21
C10H6ClNO3
O -2.714 1.340 1.239
H 1.482 0.358 -2.455
O -4.426 1.499 -0.667
C 3.066 -0.919 -0.303
C -2.283 0.911 0.184
H 3.836 -0.950 -1.054
C -0.914 0.408 -0.012
H 4.006 -1.857 1.472
C -0.202 -0.175 1.038
C 1.745 -0.393 -0.442
Cl -0.858 -0.496 2.600
O -3.085 0.401 -2.068
H -4.329 1.763 0.265
C 1.106 -0.577 0.804
C 1.026 0.203 -1.488
N 1.993 -1.186 1.649
C 3.173 -1.389 0.978
C -3.285 0.902 -0.998
H 1.796 -1.435 2.600
H -0.851 1.016 -2.071
C -0.281 0.577 -1.269

Vibrational wavenumbers, cm⁻¹: 45, 55, 78, 148, 159, 201, 223, 262, 289, 319, 392, 435, 445, 461, 506, 522, 587, 626, 628, 653, 658, 739, 745, 749, 778, 818, 845, 865, 885, 909, 960, 970, 1087, 1090, 1119, 1177, 1195, 1227, 1286, 1315, 1354, 1374, 1413, 1441, 1478, 1533, 1540, 1599, 1661, 1715, 1840, 3202, 3239, 3256, 3274, 3634, 3680
Zero-point energy: 381 kJ/mol
Entropy at 298.15 K (vibrations below 60 cm^-1 counted as 60): 461.2 J/(mol K)
Rotational constants (GHz): 1.085, 0.373, 0.286

## O=C(O)C(=O)c1nc(NCc2cncs2)no1, C8H6N4O4S

23
C8H6N4O4S
O -0.511 -2.507 2.017
C -0.171 2.207 0.206
O -1.737 -4.109 1.005
H -0.111 4.341 -0.154
H -2.273 -4.009 1.804
N -0.245 -1.066 -0.770
C -0.903 1.688 -0.993
C 1.070 2.603 2.242
C 0.155 3.505 0.475
C 0.252 -3.385 -0.067
C 0.415 -0.238 -1.647
C -0.717 -3.257 1.106
N -0.061 0.999 -1.967
S 0.429 1.205 1.471
N 0.859 3.732 1.630
N 1.507 -0.753 -2.169
H 0.628 1.577 -2.423
O 1.553 -2.039 -1.608
H 1.606 2.519 3.174
O 0.810 -4.420 -0.319
H -1.367 2.530 -1.504
H -1.694 1.001 -0.702
C 0.505 -2.122 -0.805

Vibrational wavenumbers, cm⁻¹: 20, 29, 31, 40, 58, 88, 132, 160, 174, 241, 283, 311, 313, 364, 381, 457, 491, 532, 600, 605, 612, 625, 647, 670, 695, 740, 756, 767, 781, 819, 820, 882, 888, 927, 972, 984, 1025, 1077, 1113, 1142, 1201, 1204, 1245, 1282, 1348, 1358, 1378, 1405, 1436, 1447, 1473, 1487, 1559, 1587, 1640, 1777, 1821, 3084, 3138, 3213, 3230, 3598, 3755
Zero-point energy: 400 kJ/mol
Entropy at 298.15 K (vibrations below 60 cm^-1 counted as 60): 523.3 J/(mol K)
Rotational constants (GHz): 0.750, 0.272, 0.228